# Calculated conformers (isolated molecules, atoms numbered as in the SMILES, hydrogens last, from a machine-learned potential, ±0.4 kJ/mol)

## CCc1cnc(SC)nc1

| conformer | shape | relative energy (kJ/mol) |
| --- | --- | --- |
| 1 | C1-C2-C3-C4 -92°; N5-C6-S7-C8 1° | 0.0 |
| 2 | C1-C2-C3-C4 74°; N5-C6-S7-C8 179° | 0.2 |
| 3 | C1-C2-C3-C4 157°; N5-C6-S7-C8 1° | 3.9 |

## CCc1ncc(C2CC2)cn1

| conformer | shape | relative energy (kJ/mol) |
| --- | --- | --- |
| 1 | C1-C2-C3-N4 -89°; C5-C6-C7-C8 -34° | 0.0 |
| 2 | C1-C2-C3-N4 -96°; C5-C6-C7-C8 109° | 2.6 |

## CCc1ncc(Cl)cn1

| conformer | shape | relative energy (kJ/mol) |
| --- | --- | --- |
| 1 | C1-C2-C3-N4 -89° | 0.0 |
| 2 | C1-C2-C3-N4 -174° | 1.8 |

## CN(C)c1cnc(C(=O)O)nc1

| conformer | shape | relative energy (kJ/mol) |
| --- | --- | --- |
| 1 | C1-N2-C4-C5 15°; N6-C7-C8-O9 -180°; C7-C8-O10-H20 0°; hydrogen bond O10-H···N6 1.98 Å | 0.0 |
| 2 | C1-N2-C4-C5 165°; N6-C7-C8-O9 1°; C7-C8-O10-H20 180° | 11.3 |

## CN(C)c1cnc(Cc2ccccc2)nc1

| conformer | shape | relative energy (kJ/mol) |
| --- | --- | --- |
| 1 | C1-N2-C4-C5 162°; N6-C7-C8-C9 -88°; C7-C8-C9-C10 89° | 0.0 |
| 2 | C1-N2-C4-C5 -162°; N6-C7-C8-C9 88°; C7-C8-C9-C10 -94° | 0.0 |
| 3 | C1-N2-C4-C5 -162°; N6-C7-C8-C9 86°; C7-C8-C9-C10 97° | 0.0 |
| 4 | C1-N2-C4-C5 -162°; N6-C7-C8-C9 -91°; C7-C8-C9-C10 84° | 0.1 |
| 5 | C1-N2-C4-C5 18°; N6-C7-C8-C9 -92°; C7-C8-C9-C10 78° | 0.2 |

## CN(C)c1cnc(N)nc1

| conformer | shape | relative energy (kJ/mol) |
| --- | --- | --- |
| 1 | C1-N2-C4-C5 -123°; N6-C7-N8-H18 20° | 0.0 |
| 2 | C1-N2-C4-C5 -22°; N6-C7-N8-H18 -22° | 0.4 |